Electron affinities of radicals (calculated, isolated molecules, 298.15 K, machine-learned potential, ±0.03 eV)

radical,anion,electron affinity (eV)
O=C([N]CCc1ccccc1)c1ccccc1,O=C([N-]CCc1ccccc1)c1ccccc1,2.996
O=C([N]CCl)c1ccccc1,O=C([N-]CCl)c1ccccc1,3.464